Isomers, calculated (gas phase, 298.15 K)

**C7H12O2 (±0.19 kcal/mol)**

isomer: relative enthalpy (kcal/mol)
- COC/C(C)=C\[C@@H]1CO1: 0.6
- COC/C(C)=C/[C@@H]1CO1: 0.0

**C6H13BO3S (±0.5 kcal/mol)**

- OCC[C@@H]1SCC[C@H]1B(O)O: 0.0
- OB(O)[C@@H]1CCS[C@@H](O)CC1: 2.1
- OB(O)CO[C@@H]1CCCSC1: 3.6

**C10H12BF3O4 (±0.3 kcal/mol)**

- OB(O)C[C@@H](O)[C@H](O)c1ccc(C(F)(F)F)cc1: 0.0
- OB(O)C[C@@H](O)[C@@H](O)c1ccc(C(F)(F)F)cc1: 1.0